Computed bond dissociation enthalpy by substituent (gas phase, 298.15 K, machine-learned potential, ±1.9 kJ/mol):

{"substituent": "propynyl", "molecule": "CC#Cc1ccnc(C)n1", "product": "CC#Cc1[c]cnc(C)n1 + [H]", "bond_dissociation_enthalpy_kj_per_mol": 482}
{"substituent": "bromo", "molecule": "Cc1nccc(Br)n1", "product": "Cc1nc[c]c(Br)n1 + [H]", "bond_dissociation_enthalpy_kj_per_mol": 485}
{"substituent": "trifluoromethyl", "molecule": "Cc1nccc(C(F)(F)F)n1", "product": "Cc1nc[c]c(C(F)(F)F)n1 + [H]", "bond_dissociation_enthalpy_kj_per_mol": 486}
{"substituent": "methoxy", "molecule": "COc1ccnc(C)n1", "product": "COc1[c]cnc(C)n1 + [H]", "bond_dissociation_enthalpy_kj_per_mol": 486}
{"substituent": "carboxy", "molecule": "Cc1nccc(C(=O)O)n1", "product": "Cc1nc[c]c(C(=O)O)n1 + [H]", "bond_dissociation_enthalpy_kj_per_mol": 491}
{"substituent": "acetamido", "molecule": "CC(=O)Nc1ccnc(C)n1", "product": "CC(=O)Nc1[c]cnc(C)n1 + [H]", "bond_dissociation_enthalpy_kj_per_mol": 483}
{"substituent": "amino", "molecule": "Cc1nccc(N)n1", "product": "Cc1nc[c]c(N)n1 + [H]", "bond_dissociation_enthalpy_kj_per_mol": 479}
{"substituent": "H", "molecule": "Cc1ncccn1", "product": "Cc1nc[c]cn1 + [H]", "bond_dissociation_enthalpy_kj_per_mol": 479}
{"substituent": "hydroxymethyl", "molecule": "Cc1nccc(CO)n1", "product": "Cc1nc[c]c(CO)n1 + [H]", "bond_dissociation_enthalpy_kj_per_mol": 480}
{"substituent": "acetoxy", "molecule": "CC(=O)Oc1ccnc(C)n1", "product": "CC(=O)Oc1[c]cnc(C)n1 + [H]", "bond_dissociation_enthalpy_kj_per_mol": 480}
{"substituent": "methylsulfonyl", "molecule": "Cc1nccc(S(C)(=O)=O)n1", "product": "Cc1nc[c]c(S(C)(=O)=O)n1 + [H]", "bond_dissociation_enthalpy_kj_per_mol": 491}
{"substituent": "nitro", "molecule": "Cc1nccc([N+](=O)[O-])n1", "product": "Cc1nc[c]c([N+](=O)[O-])n1 + [H]", "bond_dissociation_enthalpy_kj_per_mol": 490}
{"substituent": "mercapto", "molecule": "Cc1nccc(S)n1", "product": "Cc1nc[c]c(S)n1 + [H]", "bond_dissociation_enthalpy_kj_per_mol": 481}

{"substituent": "cyano", "molecule": "N#CN1C=CC=CC1", "product": "N#CN1C=CC=[C]C1 + [H]", "bond_dissociation_enthalpy_kj_per_mol": 471}
{"substituent": "propynyl", "molecule": "CC#CN1C=CC=CC1", "product": "CC#CN1C=CC=[C]C1 + [H]", "bond_dissociation_enthalpy_kj_per_mol": 469}
{"substituent": "2-oxopropyl", "molecule": "CC(=O)CN1C=CC=CC1", "product": "CC(=O)CN1C=CC=[C]C1 + [H]", "bond_dissociation_enthalpy_kj_per_mol": 470}
{"substituent": "benzyl", "molecule": "C1=CCN(Cc2ccccc2)C=C1", "product": "[C]1=CC=CN(Cc2ccccc2)C1 + [H]", "bond_dissociation_enthalpy_kj_per_mol": 469}
{"substituent": "trifluoromethoxy", "molecule": "FC(F)(F)ON1C=CC=CC1", "product": "FC(F)(F)ON1C=CC=[C]C1 + [H]", "bond_dissociation_enthalpy_kj_per_mol": 472}
{"substituent": "bromo", "molecule": "BrN1C=CC=CC1", "product": "BrN1C=CC=[C]C1 + [H]", "bond_dissociation_enthalpy_kj_per_mol": 469}
{"substituent": "amino", "molecule": "NN1C=CC=CC1", "product": "NN1C=CC=[C]C1 + [H]", "bond_dissociation_enthalpy_kj_per_mol": 470}
{"substituent": "carboxymethyl", "molecule": "O=C(O)CN1C=CC=CC1", "product": "O=C(O)CN1C=CC=[C]C1 + [H]", "bond_dissociation_enthalpy_kj_per_mol": 469}
{"substituent": "ethyl", "molecule": "CCN1C=CC=CC1", "product": "CCN1C=CC=[C]C1 + [H]", "bond_dissociation_enthalpy_kj_per_mol": 469}
{"substituent": "acetamido", "molecule": "CC(=O)NN1C=CC=CC1", "product": "CC(=O)NN1C=CC=[C]C1 + [H]", "bond_dissociation_enthalpy_kj_per_mol": 470}
{"substituent": "methylsulfonyl", "molecule": "CS(=O)(=O)N1C=CC=CC1", "product": "CS(=O)(=O)N1C=CC=[C]C1 + [H]", "bond_dissociation_enthalpy_kj_per_mol": 467}
{"substituent": "4-fluorophenyl", "molecule": "Fc1ccc(N2C=CC=CC2)cc1", "product": "Fc1ccc(N2C=CC=[C]C2)cc1 + [H]", "bond_dissociation_enthalpy_kj_per_mol": 468}
{"substituent": "4-methoxyphenyl", "molecule": "COc1ccc(N2C=CC=CC2)cc1", "product": "COc1ccc(N2C=CC=[C]C2)cc1 + [H]", "bond_dissociation_enthalpy_kj_per_mol": 468}
{"substituent": "4-aminophenyl", "molecule": "Nc1ccc(N2C=CC=CC2)cc1", "product": "Nc1ccc(N2C=CC=[C]C2)cc1 + [H]", "bond_dissociation_enthalpy_kj_per_mol": 467}
{"substituent": "phenyl", "molecule": "C1=CCN(c2ccccc2)C=C1", "product": "[C]1=CC=CN(c2ccccc2)C1 + [H]", "bond_dissociation_enthalpy_kj_per_mol": 468}
{"substituent": "hydroxy", "molecule": "ON1C=CC=CC1", "product": "ON1C=CC=[C]C1 + [H]", "bond_dissociation_enthalpy_kj_per_mol": 470}
{"substituent": "dihydroxyboryl", "molecule": "OB(O)N1C=CC=CC1", "product": "OB(O)N1C=CC=[C]C1 + [H]", "bond_dissociation_enthalpy_kj_per_mol": 467}
{"substituent": "ethynyl", "molecule": "C#CN1C=CC=CC1", "product": "C#CN1C=CC=[C]C1 + [H]", "bond_dissociation_enthalpy_kj_per_mol": 469}
{"substituent": "dimethylamino", "molecule": "CN(C)N1C=CC=CC1", "product": "CN(C)N1C=CC=[C]C1 + [H]", "bond_dissociation_enthalpy_kj_per_mol": 468}
{"substituent": "allyl", "molecule": "C=CCN1C=CC=CC1", "product": "C=CCN1C=CC=[C]C1 + [H]", "bond_dissociation_enthalpy_kj_per_mol": 469}
{"substituent": "mercapto", "molecule": "SN1C=CC=CC1", "product": "SN1C=CC=[C]C1 + [H]", "bond_dissociation_enthalpy_kj_per_mol": 469}
{"substituent": "carbamoyl", "molecule": "NC(=O)N1C=CC=CC1", "product": "NC(=O)N1C=CC=[C]C1 + [H]", "bond_dissociation_enthalpy_kj_per_mol": 468}
{"substituent": "difluoromethyl", "molecule": "FC(F)N1C=CC=CC1", "product": "FC(F)N1C=CC=[C]C1 + [H]", "bond_dissociation_enthalpy_kj_per_mol": 470}
{"substituent": "phenoxy", "molecule": "C1=CCN(Oc2ccccc2)C=C1", "product": "[C]1=CC=CN(Oc2ccccc2)C1 + [H]", "bond_dissociation_enthalpy_kj_per_mol": 471}
{"substituent": "aminomethyl", "molecule": "NCN1C=CC=CC1", "product": "NCN1C=CC=[C]C1 + [H]", "bond_dissociation_enthalpy_kj_per_mol": 469}
{"substituent": "H", "molecule": "C1=CCNC=C1", "product": "[C]1=CC=CNC1 + [H]", "bond_dissociation_enthalpy_kj_per_mol": 468}
{"substituent": "methoxymethyl", "molecule": "COCN1C=CC=CC1", "product": "COCN1C=CC=[C]C1 + [H]", "bond_dissociation_enthalpy_kj_per_mol": 468}
{"substituent": "nitro", "molecule": "O=[N+]([O-])N1C=CC=CC1", "product": "O=[N+]([O-])N1C=CC=[C]C1 + [H]", "bond_dissociation_enthalpy_kj_per_mol": 473}
{"substituent": "cyclopropyl", "molecule": "C1=CCN(C2CC2)C=C1", "product": "[C]1=CC=CN(C2CC2)C1 + [H]", "bond_dissociation_enthalpy_kj_per_mol": 469}
{"substituent": "silyl", "molecule": "[SiH3]N1C=CC=CC1", "product": "[SiH3]N1C=CC=[C]C1 + [H]", "bond_dissociation_enthalpy_kj_per_mol": 467}
{"substituent": "tert-butyl", "molecule": "CC(C)(C)N1C=CC=CC1", "product": "CC(C)(C)N1C=CC=[C]C1 + [H]", "bond_dissociation_enthalpy_kj_per_mol": 467}
{"substituent": "trimethylsilyl", "molecule": "C[Si](C)(C)N1C=CC=CC1", "product": "C[Si](C)(C)N1C=CC=[C]C1 + [H]", "bond_dissociation_enthalpy_kj_per_mol": 466}
{"substituent": "isopropenyl", "molecule": "C=C(C)N1C=CC=CC1", "product": "C=C(C)N1C=CC=[C]C1 + [H]", "bond_dissociation_enthalpy_kj_per_mol": 471}
{"substituent": "trifluoromethyl", "molecule": "FC(F)(F)N1C=CC=CC1", "product": "FC(F)(F)N1C=CC=[C]C1 + [H]", "bond_dissociation_enthalpy_kj_per_mol": 471}
{"substituent": "propargyl", "molecule": "C#CCN1C=CC=CC1", "product": "C#CCN1C=CC=[C]C1 + [H]", "bond_dissociation_enthalpy_kj_per_mol": 470}
{"substituent": "cyanomethyl", "molecule": "N#CCN1C=CC=CC1", "product": "N#CCN1C=CC=[C]C1 + [H]", "bond_dissociation_enthalpy_kj_per_mol": 471}
{"substituent": "methoxycarbonyl", "molecule": "COC(=O)N1C=CC=CC1", "product": "COC(=O)N1C=CC=[C]C1 + [H]", "bond_dissociation_enthalpy_kj_per_mol": 468}
{"substituent": "4-methylphenyl", "molecule": "Cc1ccc(N2C=CC=CC2)cc1", "product": "Cc1ccc(N2C=CC=[C]C2)cc1 + [H]", "bond_dissociation_enthalpy_kj_per_mol": 468}
{"substituent": "methoxy", "molecule": "CON1C=CC=CC1", "product": "CON1C=CC=[C]C1 + [H]", "bond_dissociation_enthalpy_kj_per_mol": 470}
{"substituent": "cyclobutyl", "molecule": "C1=CCN(C2CCC2)C=C1", "product": "[C]1=CC=CN(C2CCC2)C1 + [H]", "bond_dissociation_enthalpy_kj_per_mol": 469}

{"substituent": "H", "molecule": "C=CC(=O)OC", "product": "C=C[C]=O + C[O]", "bond_dissociation_enthalpy_kj_per_mol": 418}
{"substituent": "methoxy", "molecule": "C=CC(=O)OCOC", "product": "C=C[C]=O + COC[O]", "bond_dissociation_enthalpy_kj_per_mol": 402}
{"substituent": "cyanomethyl", "molecule": "C=CC(=O)OCCC#N", "product": "C=C[C]=O + N#CCC[O]", "bond_dissociation_enthalpy_kj_per_mol": 417}
{"substituent": "isopropenyl", "molecule": "C=CC(=O)OCC(=C)C", "product": "C=C[C]=O + C=C(C)C[O]", "bond_dissociation_enthalpy_kj_per_mol": 417}
{"substituent": "amino", "molecule": "C=CC(=O)OCN", "product": "C=C[C]=O + NC[O]", "bond_dissociation_enthalpy_kj_per_mol": 418}
{"substituent": "2-hydroxyethyl", "molecule": "C=CC(=O)OCCCO", "product": "C=C[C]=O + [O]CCCO", "bond_dissociation_enthalpy_kj_per_mol": 428}
{"substituent": "nitro", "molecule": "C=CC(=O)OC[N+](=O)[O-]", "product": "C=C[C]=O + [O]C[N+](=O)[O-]", "bond_dissociation_enthalpy_kj_per_mol": 412}
{"substituent": "carboxymethyl", "molecule": "C=CC(=O)OCCC(=O)O", "product": "C=C[C]=O + [O]CCC(=O)O", "bond_dissociation_enthalpy_kj_per_mol": 418}
{"substituent": "phenoxy", "molecule": "C=CC(=O)OCOc1ccccc1", "product": "C=C[C]=O + [O]COc1ccccc1", "bond_dissociation_enthalpy_kj_per_mol": 405}
{"substituent": "2-oxopropyl", "molecule": "C=CC(=O)OCCC(C)=O", "product": "C=C[C]=O + CC(=O)CC[O]", "bond_dissociation_enthalpy_kj_per_mol": 419}
{"substituent": "4-methoxyphenyl", "molecule": "C=CC(=O)OCc1ccc(OC)cc1", "product": "C=C[C]=O + COc1ccc(C[O])cc1", "bond_dissociation_enthalpy_kj_per_mol": 419}
{"substituent": "difluoromethyl", "molecule": "C=CC(=O)OCC(F)F", "product": "C=C[C]=O + [O]CC(F)F", "bond_dissociation_enthalpy_kj_per_mol": 418}
{"substituent": "4-(trifluoromethyl)phenyl", "molecule": "C=CC(=O)OCc1ccc(C(F)(F)F)cc1", "product": "C=C[C]=O + [O]Cc1ccc(C(F)(F)F)cc1", "bond_dissociation_enthalpy_kj_per_mol": 417}
{"substituent": "cyclopropyl", "molecule": "C=CC(=O)OCC1CC1", "product": "C=C[C]=O + [O]CC1CC1", "bond_dissociation_enthalpy_kj_per_mol": 416}
{"substituent": "2-thienyl", "molecule": "C=CC(=O)OCc1cccs1", "product": "C=C[C]=O + [O]Cc1cccs1", "bond_dissociation_enthalpy_kj_per_mol": 422}
{"substituent": "propargyl", "molecule": "C#CCCOC(=O)C=C", "product": "C#CCC[O] + C=C[C]=O", "bond_dissociation_enthalpy_kj_per_mol": 416}
{"substituent": "trifluoromethoxy", "molecule": "C=CC(=O)OCOC(F)(F)F", "product": "C=C[C]=O + [O]COC(F)(F)F", "bond_dissociation_enthalpy_kj_per_mol": 403}
{"substituent": "vinyl", "molecule": "C=CCOC(=O)C=C", "product": "C=CC[O] + C=C[C]=O", "bond_dissociation_enthalpy_kj_per_mol": 417}
{"substituent": "formyl", "molecule": "C=CC(=O)OCC=O", "product": "C=C[C]=O + [O]CC=O", "bond_dissociation_enthalpy_kj_per_mol": 416}
{"substituent": "dimethylamino", "molecule": "C=CC(=O)OCN(C)C", "product": "C=C[C]=O + CN(C)C[O]", "bond_dissociation_enthalpy_kj_per_mol": 417}
{"substituent": "4-chlorophenyl", "molecule": "C=CC(=O)OCc1ccc(Cl)cc1", "product": "C=C[C]=O + [O]Cc1ccc(Cl)cc1", "bond_dissociation_enthalpy_kj_per_mol": 418}
{"substituent": "acetyl", "molecule": "C=CC(=O)OCC(C)=O", "product": "C=C[C]=O + CC(=O)C[O]", "bond_dissociation_enthalpy_kj_per_mol": 413}
{"substituent": "methylthio", "molecule": "C=CC(=O)OCSC", "product": "C=C[C]=O + CSC[O]", "bond_dissociation_enthalpy_kj_per_mol": 403}
{"substituent": "trimethylsilyl", "molecule": "C=CC(=O)OC[Si](C)(C)C", "product": "C=C[C]=O + C[Si](C)(C)C[O]", "bond_dissociation_enthalpy_kj_per_mol": 379}
{"substituent": "4-fluorophenyl", "molecule": "C=CC(=O)OCc1ccc(F)cc1", "product": "C=C[C]=O + [O]Cc1ccc(F)cc1", "bond_dissociation_enthalpy_kj_per_mol": 419}
{"substituent": "acetamido", "molecule": "C=CC(=O)OCNC(C)=O", "product": "C=C[C]=O + CC(=O)NC[O]", "bond_dissociation_enthalpy_kj_per_mol": 421}
{"substituent": "hydroxy", "molecule": "C=CC(=O)OCO", "product": "C=C[C]=O + [O]CO", "bond_dissociation_enthalpy_kj_per_mol": 413}
{"substituent": "4-pyridyl", "molecule": "C=CC(=O)OCc1ccncc1", "product": "C=C[C]=O + [O]Cc1ccncc1", "bond_dissociation_enthalpy_kj_per_mol": 415}
{"substituent": "dimethylphosphino", "molecule": "C=CC(=O)OCP(C)C", "product": "C=C[C]=O + CP(C)C[O]", "bond_dissociation_enthalpy_kj_per_mol": 386}
{"substituent": "chloro", "molecule": "C=CC(=O)OCCl", "product": "C=C[C]=O + [O]CCl", "bond_dissociation_enthalpy_kj_per_mol": 402}
{"substituent": "cyano", "molecule": "C=CC(=O)OCC#N", "product": "C=C[C]=O + N#CC[O]", "bond_dissociation_enthalpy_kj_per_mol": 418}
{"substituent": "silyl", "molecule": "C=CC(=O)OC[SiH3]", "product": "C=C[C]=O + [O]C[SiH3]", "bond_dissociation_enthalpy_kj_per_mol": 386}
{"substituent": "hydroxymethyl", "molecule": "C=CC(=O)OCCO", "product": "C=C[C]=O + [O]CCO", "bond_dissociation_enthalpy_kj_per_mol": 417}
{"substituent": "tert-butyl", "molecule": "C=CC(=O)OCC(C)(C)C", "product": "C=C[C]=O + CC(C)(C)C[O]", "bond_dissociation_enthalpy_kj_per_mol": 415}
{"substituent": "aminomethyl", "molecule": "C=CC(=O)OCCN", "product": "C=C[C]=O + NCC[O]", "bond_dissociation_enthalpy_kj_per_mol": 417}
{"substituent": "allyl", "molecule": "C=CCCOC(=O)C=C", "product": "C=CCC[O] + C=C[C]=O", "bond_dissociation_enthalpy_kj_per_mol": 417}
{"substituent": "dihydroxyboryl", "molecule": "C=CC(=O)OCB(O)O", "product": "C=C[C]=O + [O]CB(O)O", "bond_dissociation_enthalpy_kj_per_mol": 407}
{"substituent": "fluoro", "molecule": "C=CC(=O)OCF", "product": "C=C[C]=O + [O]CF", "bond_dissociation_enthalpy_kj_per_mol": 394}
{"substituent": "4-cyanophenyl", "molecule": "C=CC(=O)OCc1ccc(C#N)cc1", "product": "C=C[C]=O + N#Cc1ccc(C[O])cc1", "bond_dissociation_enthalpy_kj_per_mol": 417}
{"substituent": "oxiranyl", "molecule": "C=CC(=O)OCC1CO1", "product": "C=C[C]=O + [O]CC1CO1", "bond_dissociation_enthalpy_kj_per_mol": 418}